## Bond dissociation enthalpies (calculated, gas phase, 298.15 K, from a machine-learned potential, ±0.03 eV)

### CN(C)c1ccc2cc(O)oc2c1

bond	radicals formed	bond dissociation enthalpy (eV)
C-N	methyl radical ([CH3]) + C[N]c1ccc2cc(O)oc2c1	2.872
C-N	C[N]C + Oc1cc2cc[c]cc2o1	4.058
C-O	CN(C)c1ccc2c[c]oc2c1 + hydroxyl radical ([OH])	5.154
C-H	[CH2]N(C)c1ccc2cc(O)oc2c1 + hydrogen atom ([H])	3.899
C-H	CN(C)c1[c]cc2cc(O)oc2c1 + hydrogen atom ([H])	4.834
C-H	CN(C)c1c[c]c2cc(O)oc2c1 + hydrogen atom ([H])	4.905
C-H	CN(C)c1ccc2[c]c(O)oc2c1 + hydrogen atom ([H])	5.275
O-H	CN(C)c1ccc2cc([O])oc2c1 + hydrogen atom ([H])	2.730
C-H	CN(C)c1[c]c2oc(O)cc2cc1 + hydrogen atom ([H])	4.936

### CN(C)c1ccc2cc(S(C)(=O)=O)oc2c1

bond	radicals formed	bond dissociation enthalpy (eV)
C-N	methyl radical ([CH3]) + C[N]c1ccc2cc(S(C)(=O)=O)oc2c1	3.004
C-N	C[N]C + CS(=O)(=O)c1cc2cc[c]cc2o1	4.142
C-S	CN(C)c1ccc2c[c]oc2c1 + C[S](=O)=O	3.770
C-S	CN(C)c1ccc2cc([S](=O)=O)oc2c1 + methyl radical ([CH3])	3.161
C-H	[CH2]N(C)c1ccc2cc(S(C)(=O)=O)oc2c1 + hydrogen atom ([H])	3.918
C-H	CN(C)c1[c]cc2cc(S(C)(=O)=O)oc2c1 + hydrogen atom ([H])	4.845
C-H	CN(C)c1c[c]c2cc(S(C)(=O)=O)oc2c1 + hydrogen atom ([H])	4.922
C-H	CN(C)c1ccc2[c]c(S(C)(=O)=O)oc2c1 + hydrogen atom ([H])	5.268
C-H	[CH2]S(=O)(=O)c1cc2ccc(N(C)C)cc2o1 + hydrogen atom ([H])	4.504
C-H	CN(C)c1[c]c2oc(S(C)(=O)=O)cc2cc1 + hydrogen atom ([H])	4.964

### CN(C)c1ccc2cc([N+](=O)[O-])oc2c1

bond	radicals formed	bond dissociation enthalpy (eV)
C-N	methyl radical ([CH3]) + C[N]c1ccc2cc([N+](=O)[O-])oc2c1	3.017
C-N	C[N]C + O=[N+]([O-])c1cc2cc[c]cc2o1	4.166
C-H	[CH2]N(C)c1ccc2cc([N+](=O)[O-])oc2c1 + hydrogen atom ([H])	3.918
C-H	CN(C)c1[c]cc2cc([N+](=O)[O-])oc2c1 + hydrogen atom ([H])	4.846
C-H	CN(C)c1c[c]c2cc([N+](=O)[O-])oc2c1 + hydrogen atom ([H])	4.929
C-H	CN(C)c1ccc2[c]c([N+](=O)[O-])oc2c1 + hydrogen atom ([H])	5.281
C-H	CN(C)c1[c]c2oc([N+](=O)[O-])cc2cc1 + hydrogen atom ([H])	4.979
C-N	CN(C)c1ccc2c[c]oc2c1 + O=[N+][O-]	3.314

### CN(C)c1ccc2ccoc2c1

bond	radicals formed	bond dissociation enthalpy (eV)
C-N	methyl radical ([CH3]) + C[N]c1ccc2ccoc2c1	2.929
C-N	C[N]C + [c]1ccc2ccoc2c1	4.078
C-H	[CH2]N(C)c1ccc2ccoc2c1 + hydrogen atom ([H])	3.902
C-H	CN(C)c1[c]cc2ccoc2c1 + hydrogen atom ([H])	4.834
C-H	CN(C)c1c[c]c2ccoc2c1 + hydrogen atom ([H])	4.899
C-H	CN(C)c1ccc2[c]coc2c1 + hydrogen atom ([H])	5.198
C-H	CN(C)c1ccc2c[c]oc2c1 + hydrogen atom ([H])	5.183
C-H	CN(C)c1[c]c2occc2cc1 + hydrogen atom ([H])	4.942